Calculated conformers (gas phase, atoms numbered as in the SMILES, hydrogens last, ±0.1 kcal/mol)

CO/C=N\OC(=O)CCCO:

conformer,shape,ΔE (kcal/mol)
1,C1-O2-C3-N4 179°; C3-N4-O5-C6 174°; N4-O5-C6-O7 173°; O5-C6-C8-C9 103°; C6-C8-C9-C10 -66°; hydrogen bond O11-H···N4 2.05 Å,0.00
2,C1-O2-C3-N4 179°; C3-N4-O5-C6 179°; N4-O5-C6-O7 0°; O5-C6-C8-C9 -169°; C6-C8-C9-C10 69°,0.38
3,C1-O2-C3-N4 -180°; C3-N4-O5-C6 179°; N4-O5-C6-O7 -2°; O5-C6-C8-C9 172°; C6-C8-C9-C10 177°,1.06

CC(C)(C)C[C@H](N=O)c1ccc(F)cc1:

conformer,shape,ΔE (kcal/mol)
1,C1-C2-C5-C6 51°; C2-C5-C6-N7 -174°; C5-C6-N7-O8 111°; C5-C6-C9-C10 -125°,0.00
2,C1-C2-C5-C6 55°; C2-C5-C6-N7 -87°; C5-C6-N7-O8 132°; C5-C6-C9-C10 -127°,0.12
3,C1-C2-C5-C6 171°; C2-C5-C6-N7 -169°; C5-C6-N7-O8 -16°; C5-C6-C9-C10 -127°,0.82

CC[C@H]1CNC[C@@H](S)[C@]1(CCn1nccn1)Nc1ncsn1:

conformer,shape,ΔE (kcal/mol)
1,C1-C2-C3-C4 67°; C6-C7-S8-H35 -74°; C7-C9-C10-C11 -48°; C9-C10-C11-N12 -65°; C10-C11-N12-N13 101°; C2 on C3 axial; S8 on C7 axial; C10 on C9 equatorial; N17 on C9 axial,0.00
2,C1-C2-C3-C4 84°; C6-C7-S8-H35 -154°; C7-C9-C10-C11 -178°; C9-C10-C11-N12 164°; C10-C11-N12-N13 87°; C2 on C3 equatorial; S8 on C7 equatorial; C10 on C9 axial; N17 on C9 equatorial,0.69
3,C1-C2-C3-C4 79°; C6-C7-S8-H35 -153°; C7-C9-C10-C11 -79°; C9-C10-C11-N12 59°; C10-C11-N12-N13 69°; C2 on C3 axial; S8 on C7 axial; C10 on C9 equatorial; N17 on C9 axial,1.50
4,C1-C2-C3-C4 76°; C6-C7-S8-H35 -74°; C7-C9-C10-C11 -177°; C9-C10-C11-N12 -177°; C10-C11-N12-N13 82°; C2 on C3 axial; S8 on C7 axial; C10 on C9 equatorial; N17 on C9 axial,2.34
5,C1-C2-C3-C4 74°; C6-C7-S8-H35 -84°; C7-C9-C10-C11 -62°; C9-C10-C11-N12 -179°; C10-C11-N12-N13 82°; C2 on C3 axial; S8 on C7 axial; C10 on C9 equatorial; N17 on C9 axial,2.89